# Computed reaction thermochemistry (gas phase, 298.15 K, from a machine-learned potential, ±3 kJ/mol)

reaction,type,ΔH (kJ/mol)
OCc1ccc(Cl)cc1 + O[N+](=O)[O-] (nitric acid) → O=[N+]([O-])OCc1ccc(Cl)cc1 + O (water),reverse of the hydrolysis of the nitrate,-26
O=[N+]([O-])OCc1ccc(Cl)c(Cl)c1 + Cl (hydrogen chloride) → O=[N+]([O-])OCc1ccc(Cl)cc1 + ClCl (chlorine),reverse of the chlorination of the aromatic ring,112
O=[N+]([O-])OC(Cl)c1ccc(Cl)cc1 + Cl (hydrogen chloride) → O=[N+]([O-])OCc1ccc(Cl)cc1 + ClCl (chlorine),reverse of the chlorination of a saturated carbon,116
O=[N+]([O-])OCc1ccc(Cl)cc1Cl + Cl (hydrogen chloride) → O=[N+]([O-])OCc1ccc(Cl)cc1 + ClCl (chlorine),reverse of the chlorination of the aromatic ring,118
O=[N+]([O-])OCc1ccc(Cl)cc1[N+](=O)[O-] + O (water) → O=[N+]([O-])OCc1ccc(Cl)cc1 + O[N+](=O)[O-] (nitric acid),reverse of the nitration of the aromatic ring with nitric acid,110
O=[N+]([O-])OCc1ccc(Cl)c([N+](=O)[O-])c1 + O (water) → O=[N+]([O-])OCc1ccc(Cl)cc1 + O[N+](=O)[O-] (nitric acid),reverse of the nitration of the aromatic ring with nitric acid,93
CO[N+](=O)[O-] (methyl nitrate) + Cc1ccc(Cl)cc1 → O=[N+]([O-])OCc1ccc(Cl)cc1 + C (methane),reverse of the exchange of groups with methane,-15
OCc1ccc(F)cc1 + O[N+](=O)[O-] (nitric acid) → O=[N+]([O-])OCc1ccc(F)cc1 + O (water),reverse of the hydrolysis of the nitrate,-28
O=[N+]([O-])OCc1ccc(F)cc1Cl + Cl (hydrogen chloride) → O=[N+]([O-])OCc1ccc(F)cc1 + ClCl (chlorine),reverse of the chlorination of the aromatic ring,118
CO[N+](=O)[O-] (methyl nitrate) + Cc1ccc(F)cc1 → O=[N+]([O-])OCc1ccc(F)cc1 + C (methane),reverse of the exchange of groups with methane,-16
O=[N+]([O-])OCc1ccc(F)c([N+](=O)[O-])c1 + O (water) → O=[N+]([O-])OCc1ccc(F)cc1 + O[N+](=O)[O-] (nitric acid),reverse of the nitration of the aromatic ring with nitric acid,93
O=[N+]([O-])OC(Cl)c1ccc(F)cc1 + Cl (hydrogen chloride) → O=[N+]([O-])OCc1ccc(F)cc1 + ClCl (chlorine),reverse of the chlorination of a saturated carbon,117
O=[N+]([O-])OCc1ccc(F)cc1[N+](=O)[O-] + O (water) → O=[N+]([O-])OCc1ccc(F)cc1 + O[N+](=O)[O-] (nitric acid),reverse of the nitration of the aromatic ring with nitric acid,110
O=[N+]([O-])OCc1ccc(F)c(Cl)c1 + Cl (hydrogen chloride) → O=[N+]([O-])OCc1ccc(F)cc1 + ClCl (chlorine),reverse of the chlorination of the aromatic ring,110